**Reaction enthalpies from bond strengths (calculated, isolated molecules, 298.15 K, bond dissociation enthalpies in kJ/mol, machine-learned potential, ±2 kJ/mol)**

C#CC1CCC(C(=O)O)C1 + hydrogen, [H][H] -> carboxycyclopentane, O=C(O)C1CCCC1 + acetylene, C#C; broken C-C in C#CC1CCC(C(=O)O)C1 511.0, H-H in hydrogen, [H][H] 435.4; formed C-H in carboxycyclopentane, O=C(O)C1CCCC1 405.1, C-H in acetylene, C#C 557.2; ΔH 946.4 - 962.3 = -15.9 kJ/mol

CC(C)(CCN)C(=O)O + methane, C -> CCCN + CC(C)C(=O)O; broken C-C in CC(C)(CCN)C(=O)O 334.7, C-H in methane, C 438.0; formed C-C in CCCN 375.2, C-H in CC(C)C(=O)O 375.8; ΔH 772.7 - 751.0 = 21.7 kJ/mol